## Interaction energies, computed (gas phase, molecules kept rigid in the shapes that they have in contact, zero with the same shapes far apart, ±0.4 kJ/mol)

### C/N=N/CC=O and Fc1ccccc1, C···C

distance (Å),energy (kJ/mol)
2.89,-8.6
3.09,-15.1
3.29,-16.6
3.49,-15.7
3.69,-13.9
3.99,-10.8
4.29,-8.1
4.79,-4.8
5.29,-2.7
6.29,-0.8
7.29,-0.2
9.29,0.1

### C and c1ccc2[nH]ccc2c1, C···C

distance (Å),energy (kJ/mol)
3.14,-3.3
3.34,-7.8
3.54,-8.8
3.74,-8.3
3.94,-7.2
4.24,-5.4
4.54,-3.9
5.04,-2.2
5.54,-1.3
6.54,-0.5
7.54,-0.2
9.54,-0.1

### [NH4+] and [H][H], N···H

distance (Å),energy (kJ/mol)
2.61,-2.8
2.81,-9.3
3.01,-10.8
3.21,-10.1
3.41,-8.7
3.71,-6.5
4.01,-4.7
4.51,-2.9
5.01,-1.9
6.01,-1.0
7.01,-0.5
9.01,-0.2

### CCC[SiH3] and Nc1ccccc1, Si···C

distance (Å),energy (kJ/mol)
3.31,-9.4
3.51,-18.2
3.71,-20.2
3.91,-19.0
4.11,-16.6
4.41,-12.7
4.71,-9.4
5.21,-5.5
5.71,-3.3
6.71,-1.3
7.71,-0.6
9.71,-0.1

### CS/C=C/Br and C#N, Br···H

distance (Å),energy (kJ/mol)
2.45,-10.9
2.65,-16.6
2.85,-17.9
3.05,-17.1
3.25,-15.5
3.55,-12.7
3.85,-10.2
4.35,-6.9
4.85,-4.6
5.85,-2.1
6.85,-1.0
8.85,-0.2

### CC/C=C/S and N#Cc1ccccc1, S···C

distance (Å),energy (kJ/mol)
3.42,-19.1
3.62,-25.3
3.82,-26.8
4.02,-25.9
4.22,-23.7
4.52,-19.8
4.82,-16.1
5.32,-11.1
5.82,-7.6
6.82,-3.6
7.82,-1.8
9.82,-0.6